# Electron affinities of radicals, calculated (isolated molecules, 298.15 K, from a machine-learned potential, ±1.9 kJ/mol)

{"radical": "C=C(C)CC([O])(O)[Si](C)(C)C", "anion": "C=C(C)CC([O-])(O)[Si](C)(C)C", "electron_affinity_kj_per_mol": 207.5}
{"radical": "C=CC(C)([O])O", "anion": "C=CC(C)([O-])O", "electron_affinity_kj_per_mol": 245.7}
{"radical": "C=C(C)C(C)([O])O", "anion": "C=C(C)C(C)([O-])O", "electron_affinity_kj_per_mol": 250.1}
{"radical": "C=C(C)CC([O])(O)CF", "anion": "C=C(C)CC([O-])(O)CF", "electron_affinity_kj_per_mol": 272.1}
{"radical": "C=CC([O])(O)CCF", "anion": "C=CC([O-])(O)CCF", "electron_affinity_kj_per_mol": 279.9}
{"radical": "C=C(C)CC([O])(O)C(N)=O", "anion": "C=C(C)CC([O-])(O)C(N)=O", "electron_affinity_kj_per_mol": 291.6}
{"radical": "C=CC([O])(O)CCl", "anion": "C=CC([O-])(O)CCl", "electron_affinity_kj_per_mol": 294.0}
{"radical": "C=C(C)C([O])(O)CBr", "anion": "C=C(C)C([O-])(O)CBr", "electron_affinity_kj_per_mol": 299.2}
{"radical": "C=C(C)CC(O)(O)C([NH])=O", "anion": "C=C(C)CC(O)(O)C([NH-])=O", "electron_affinity_kj_per_mol": 347.0}